**Effects of one substituent (calculated, isolated molecules, 298.15 K, ±0.5 kcal/mol)**

Addition of methanol to the carbonyl group with CO:

substituent	molecule	product	reaction enthalpy (kcal/mol)
methylsulfonyl	CS(=O)(=O)CC(=O)CO	COC(O)(CO)CS(C)(=O)=O	-12.3
carboxy	O=C(O)CC(=O)CO	COC(O)(CO)CC(=O)O	-11.9
methoxymethyl	COCCC(=O)CO	COCCC(O)(CO)OC	-10.7
phenyl	O=C(CO)Cc1ccccc1	COC(O)(CO)Cc1ccccc1	-10.6
nitrooxy	O=C(CO)CO[N+](=O)[O-]	COC(O)(CO)CO[N+](=O)[O-]	-10.4
ethynyl	C#CCC(=O)CO	C#CCC(O)(CO)OC	-10.0
methylsulfinyl	CS(=O)CC(=O)CO	COC(O)(CO)CS(C)=O	-9.4
hydroxymethyl	O=C(CO)CCO	COC(O)(CO)CCO	-8.4

Bond dissociation enthalpy:

substituent	molecule	product	bond dissociation enthalpy (kcal/mol)
4-fluorophenyl	N#CC(CC=O)c1ccc(F)cc1	[C]#N + O=CC[CH]c1ccc(F)cc1	107.1
mercapto	N#CC(S)CC=O	[C]#N + O=CC[CH]S	110.0
hydroxy	N#CC(O)CC=O	[C]#N + O=CC[CH]O	111.7
methylsulfonyl	CS(=O)(=O)C(C#N)CC=O	CS(=O)(=O)[CH]CC=O + [C]#N	114.6
difluoromethyl	N#CC(CC=O)C(F)F	[C]#N + O=CC[CH]C(F)F	116.2
methyl	CC(C#N)CC=O	C[CH]CC=O + [C]#N	118.7
isopropyl	CC(C)C(C#N)CC=O	CC(C)[CH]CC=O + [C]#N	119.8
H	N#CCCC=O	[C]#N + [CH2]CC=O	120.3

Deprotonation enthalpy:

substituent	molecule	product	deprotonation enthalpy (kcal/mol)
nitro	O=[N+]([O-])CCc1ccccc1	O=[N+]([O-])[CH-]Cc1ccccc1	351.8
formyl	O=CCCc1ccccc1	O=C[CH-]Cc1ccccc1	358.5
acetyl	CC(=O)CCc1ccccc1	CC(=O)[CH-]Cc1ccccc1	361.1
carboxy	O=C(O)CCc1ccccc1	O=C(O)[CH-]Cc1ccccc1	363.9
methylsulfonyl	CS(=O)(=O)CCc1ccccc1	CS(=O)(=O)[CH-]Cc1ccccc1	365.4
methoxycarbonyl	COC(=O)CCc1ccccc1	COC(=O)[CH-]Cc1ccccc1	366.9
carbamoyl	NC(=O)CCc1ccccc1	NC(=O)[CH-]Cc1ccccc1	369.8
cyano	N#CCCc1ccccc1	N#C[CH-]Cc1ccccc1	370.2